# Computed interaction energies (gas phase, molecules kept rigid in the shapes that they have in contact, zero with the same shapes far apart, machine-learned potential, ±0.4 kJ/mol)

## CC(=O)C#[N+][O-] and hydrogen bromide, Br, N···Br

distance (Å),energy (kJ/mol)
3.09,-8.3
3.29,-17.5
3.49,-19.5
3.69,-18.3
3.89,-16.1
4.19,-12.4
4.49,-9.3
4.99,-5.7
5.49,-3.6
6.49,-1.5
7.49,-0.7
9.49,-0.2

## N/C=C/CCO and ethylene oxide, C1CO1, H···O

distance (Å),energy (kJ/mol)
1.58,-9.8
1.78,-26.4
1.98,-30.0
2.18,-28.1
2.38,-24.4
2.68,-18.6
2.98,-14.0
3.48,-8.7
3.98,-5.7
4.98,-2.8
5.98,-1.5
7.98,-0.6

## butane, CCCC and bromine, BrBr, C···Br

distance (Å),energy (kJ/mol)
3.47,-5.3
3.67,-8.8
3.87,-9.5
4.07,-8.9
4.27,-7.8
4.57,-6.0
4.87,-4.5
5.37,-2.7
5.87,-1.6
6.87,-0.7
7.87,-0.3
9.87,-0.1